Computed reaction enthalpies from bond strengths (isolated molecules, 298.15 K, bond dissociation enthalpies in kcal/mol, from a machine-learned potential, ±0.5 kcal/mol)

Oc1cnnnc1 + C (methane) -> Cc1cnnnc1 + O (water): ΔH -7.0 kcal/mol
  broken: C-O in Oc1cnnnc1 110.3, C-H in C (methane) 104.7
  formed: C-C in Cc1cnnnc1 103.4, O-H in O (water) 118.6